Conformers (calculated, isolated molecules, atoms numbered as in the SMILES, hydrogens last, machine-learned potential, ±0.1 kcal/mol):

**NC(=O)[C@@](/C=N/O)(CO)[C@H]1C[C@@H]([C@@H](O)c2nccs2)C1**

conformer: shape | relative energy (kcal/mol)
- 1: H21-N1-C2-O3 5°; N1-C2-C4-C5 -142°; C2-C4-C5-N6 148°; C5-N6-O7-H24 179°; C2-C4-C8-O9 62°; hydrogen bond N1-H···O9 1.94 Å; hydrogen bond O9-H···O14 1.89 Å; hydrogen bond O14-H···N16 2.03 Å | 0.00
- 2: H21-N1-C2-O3 -6°; N1-C2-C4-C5 -104°; C2-C4-C5-N6 126°; C5-N6-O7-H24 -179°; C2-C4-C8-O9 -64°; hydrogen bond N1-H···O9 1.95 Å; hydrogen bond O9-H···N6 2.08 Å; hydrogen bond O14-H···N16 2.04 Å | 0.86
- 3: H21-N1-C2-O3 8°; N1-C2-C4-C5 -73°; C2-C4-C5-N6 127°; C5-N6-O7-H24 180°; C2-C4-C8-O9 -67°; hydrogen bond N1-H···O9 1.99 Å; hydrogen bond O9-H···N6 2.05 Å; hydrogen bond O14-H···N16 2.05 Å | 1.08
- 4: H21-N1-C2-O3 -8°; N1-C2-C4-C5 -122°; C2-C4-C5-N6 121°; C5-N6-O7-H24 -179°; C2-C4-C8-O9 -57°; hydrogen bond N1-H···O9 2.00 Å; hydrogen bond O9-H···N6 2.16 Å; hydrogen bond O14-H···N16 2.16 Å | 1.76
- 5: H21-N1-C2-O3 -8°; N1-C2-C4-C5 -120°; C2-C4-C5-N6 121°; C5-N6-O7-H24 -179°; C2-C4-C8-O9 -57°; hydrogen bond N1-H···O9 1.99 Å; hydrogen bond O9-H···N6 2.15 Å | 2.28

**NC(=O)[C@@](/C=N/O)(CO)[C@H]1C[C@@H]([C@H](O)c2nccs2)C1**

- 1: H21-N1-C2-O3 -166°; N1-C2-C4-C5 -107°; C2-C4-C5-N6 124°; C5-N6-O7-H24 -177°; C2-C4-C8-O9 -61°; hydrogen bond N1-H···O9 1.96 Å; hydrogen bond O9-H···N6 2.10 Å; hydrogen bond O14-H···N16 2.04 Å | 0.00
- 2: H21-N1-C2-O3 -161°; N1-C2-C4-C5 -114°; C2-C4-C5-N6 127°; C5-N6-O7-H24 -179°; C2-C4-C8-O9 -60°; hydrogen bond N1-H···O9 1.99 Å; hydrogen bond O9-H···N6 2.15 Å; hydrogen bond O14-H···N16 2.09 Å | 1.21
- 3: H21-N1-C2-O3 172°; N1-C2-C4-C5 41°; C2-C4-C5-N6 -56°; C5-N6-O7-H24 167°; C2-C4-C8-O9 63°; hydrogen bond N1-H···N6 2.08 Å; hydrogen bond O9-H···O3 1.93 Å; hydrogen bond O14-H···N16 2.30 Å | 1.46
- 4: H21-N1-C2-O3 -173°; N1-C2-C4-C5 -99°; C2-C4-C5-N6 121°; C5-N6-O7-H24 -179°; C2-C4-C8-O9 -61°; hydrogen bond N1-H···O9 1.91 Å; hydrogen bond O9-H···N6 2.10 Å; hydrogen bond O14-H···O3 1.93 Å | 1.63
- 5: H21-N1-C2-O3 10°; N1-C2-C4-C5 45°; C2-C4-C5-N6 -48°; C5-N6-O7-H24 -179°; C2-C4-C8-O9 -60°; hydrogen bond N1-H···N6 2.04 Å; hydrogen bond O9-H···O3 2.20 Å; hydrogen bond O14-H···N16 2.08 Å | 1.69

**NC(=O)[C@@](/C=N/O)(CO)[C@H]1C[C@H]([C@H](O)c2nccs2)C1**

- 1: H21-N1-C2-O3 8°; N1-C2-C4-C5 31°; C2-C4-C5-N6 -16°; C5-N6-O7-H24 -179°; C2-C4-C8-O9 67°; hydrogen bond N1-H···N6 1.97 Å; hydrogen bond O9-H···O3 1.94 Å; hydrogen bond O14-H···N16 2.04 Å | 0.00
- 2: H21-N1-C2-O3 165°; N1-C2-C4-C5 45°; C2-C4-C5-N6 -50°; C5-N6-O7-H24 -179°; C2-C4-C8-O9 -59°; hydrogen bond N1-H···N6 2.05 Å; hydrogen bond O9-H···O3 2.19 Å; hydrogen bond O14-H···N16 2.18 Å | 0.39
- 3: H21-N1-C2-O3 5°; N1-C2-C4-C5 -150°; C2-C4-C5-N6 153°; C5-N6-O7-H24 178°; C2-C4-C8-O9 65°; hydrogen bond N1-H···O9 1.97 Å; hydrogen bond O14-H···N16 2.04 Å | 0.45
- 4: H21-N1-C2-O3 -8°; N1-C2-C4-C5 -114°; C2-C4-C5-N6 122°; C5-N6-O7-H24 -179°; C2-C4-C8-O9 -58°; hydrogen bond N1-H···O9 1.95 Å; hydrogen bond O9-H···N6 2.13 Å | 0.94
- 5: H21-N1-C2-O3 170°; N1-C2-C4-C5 55°; C2-C4-C5-N6 -82°; C5-N6-O7-H24 177°; C2-C4-C8-O9 -59°; hydrogen bond O9-H···O3 2.09 Å | 3.72

**N[C@H]1CC[C@@H](/C=N/c2ncco2)CC1**

- 1: H15-N1-C2-C3 62°; C4-C5-C6-N7 -119°; C6-N7-C8-N9 -4°; N1 on C2 axial; C6 on C5 equatorial | 0.00
- 2: H15-N1-C2-C3 59°; C4-C5-C6-N7 2°; C6-N7-C8-N9 9°; N1 on C2 axial; C6 on C5 equatorial | 0.32
- 3: H15-N1-C2-C3 -55°; C4-C5-C6-N7 7°; C6-N7-C8-N9 14°; N1 on C2 axial; C6 on C5 equatorial | 0.89
- 4: H15-N1-C2-C3 -66°; C4-C5-C6-N7 -120°; C6-N7-C8-N9 0°; N1 on C2 axial; C6 on C5 equatorial | 1.09
- 5: H15-N1-C2-C3 64°; C4-C5-C6-N7 124°; C6-N7-C8-N9 179°; N1 on C2 axial; C6 on C5 equatorial | 1.99

**N[C@H]1CC[C@H](/C=N\c2ncco2)CC1**

- 1: H15-N1-C2-C3 61°; C4-C5-C6-N7 140°; C6-N7-C8-N9 34°; N1 on C2 equatorial; C6 on C5 equatorial | 0.00
- 2: H15-N1-C2-C3 -180°; C4-C5-C6-N7 141°; C6-N7-C8-N9 32°; N1 on C2 equatorial; C6 on C5 equatorial | 0.15
- 3: H15-N1-C2-C3 -62°; C4-C5-C6-N7 143°; C6-N7-C8-N9 30°; N1 on C2 equatorial; C6 on C5 equatorial | 0.23
- 4: H15-N1-C2-C3 62°; C4-C5-C6-N7 -40°; C6-N7-C8-N9 -66°; N1 on C2 equatorial; C6 on C5 equatorial | 3.23

**C=CC/C=C/O[C@@H](O)C=C**

- 1: C1-C2-C3-C4 -7°; C2-C3-C4-C5 118°; C4-C5-O6-C7 -6°; C5-O6-C7-O8 70°; O6-C7-O8-H19 70° | 0.00
- 2: C1-C2-C3-C4 -9°; C2-C3-C4-C5 116°; C4-C5-O6-C7 -174°; C5-O6-C7-O8 65°; O6-C7-O8-H19 65° | 0.31
- 3: C1-C2-C3-C4 118°; C2-C3-C4-C5 116°; C4-C5-O6-C7 168°; C5-O6-C7-O8 65°; O6-C7-O8-H19 67° | 0.34
- 4: C1-C2-C3-C4 -118°; C2-C3-C4-C5 13°; C4-C5-O6-C7 -10°; C5-O6-C7-O8 72°; O6-C7-O8-H19 68° | 0.67
- 5: C1-C2-C3-C4 -8°; C2-C3-C4-C5 117°; C4-C5-O6-C7 -6°; C5-O6-C7-O8 71°; O6-C7-O8-H19 66° | 0.76